## Computed bond strengths (isolated molecules, 298.15 K, some bonds left out, from a machine-learned potential, ±2 kJ/mol)

### COC(=O)OCOC(F)(F)F

bond: radicals formed | bond dissociation enthalpy (kJ/mol)
- C-F: COC(=O)OCO[C](F)F + fluorine atom, [F] | 536
- C-O: methoxy radical, C[O] + O=[C]OCOC(F)(F)F | 433
- C-H: COC(=O)O[CH]OC(F)(F)F + hydrogen atom, [H] | 427
- C-O: COC(=O)OC[O] + F[C](F)F | 421
- C-H: [CH2]OC(=O)OCOC(F)(F)F + hydrogen atom, [H] | 420
- C-O: [CH2]OC(=O)OC + [O]C(F)(F)F | 416
- C-O: CO[C]=O + [O]COC(F)(F)F | 415
- C-O: COC([O])=O + [CH2]OC(F)(F)F | 381
- C-O: methyl radical, [CH3] + [O]C(=O)OCOC(F)(F)F | 376

### CC(=O)Oc1ccncc1C(C)(C)C

- C-H: CC(=O)Oc1[c]cncc1C(C)(C)C + hydrogen atom, [H] | 476
- C-H: CC(=O)Oc1c[c]ncc1C(C)(C)C + hydrogen atom, [H] | 451
- C-H: CC(=O)Oc1ccn[c]c1C(C)(C)C + hydrogen atom, [H] | 441
- C-H: [CH2]C(C)(C)c1cnccc1OC(C)=O + hydrogen atom, [H] | 429
- C-H: [CH2]C(=O)Oc1ccncc1C(C)(C)C + hydrogen atom, [H] | 412
- C-C: CC(=O)Oc1[c]cncc1 + tert-butyl radical, C[C](C)C | 412
- C-O: CC([O])=O + CC(C)(C)c1[c]ccnc1 | 406
- C-C: methyl radical, [CH3] + CC(C)(C)c1cnccc1O[C]=O | 391
- C-O: acetyl radical, C[C]=O + CC(C)(C)c1cnccc1[O] | 329
- C-C: C[C](C)c1cnccc1OC(C)=O + methyl radical, [CH3] | 321

### CSc1c[nH]c(Cc2ccccc2)n1

- C-H: CSc1[c][nH]c(Cc2ccccc2)n1 + hydrogen atom, [H] | 494
- C-H: CSc1c[nH]c(Cc2cc[c]cc2)n1 + hydrogen atom, [H] | 473
- C-H: CSc1c[nH]c(Cc2[c]cccc2)n1 + hydrogen atom, [H] | 472
- C-H: CSc1c[nH]c(Cc2c[c]ccc2)n1 + hydrogen atom, [H] | 472
- C-C: CSc1c[nH][c]n1 + benzyl radical, [CH2]c1ccccc1 | 409
- C-H: [CH2]Sc1c[nH]c(Cc2ccccc2)n1 + hydrogen atom, [H] | 396
- C-S: C[S] + [c]1c[nH]c(Cc2ccccc2)n1 | 382
- C-C: [CH2]c1nc(SC)c[nH]1 + phenyl radical, [c]1ccccc1 | 380
- N-H: CSC1=C[N]C(Cc2ccccc2)=N1 + hydrogen atom, [H] | 356
- C-H: CSc1c[nH]c([CH]c2ccccc2)n1 + hydrogen atom, [H] | 344
- C-S: methyl radical, [CH3] + [S]c1c[nH]c(Cc2ccccc2)n1 | 270

### C=COCC(=C)C(N)=O

- C-H: [CH]=COCC(=C)C(N)=O + hydrogen atom, [H] | 476
- N-H: C=COCC(=C)C([NH])=O + hydrogen atom, [H] | 466
- C-H: [CH]=C(COC=C)C(N)=O + hydrogen atom, [H] | 464
- C-H: C=[C]OCC(=C)C(N)=O + hydrogen atom, [H] | 460
- C-O: vinyl radical, [CH]=C + C=C(C[O])C(N)=O | 423
- C-C: [CH2]OC=C + C=[C]C(N)=O | 414
- C-C: C=[C]COC=C + N[C]=O | 412
- C-N: C=COCC(=C)[C]=O + amino radical, [NH2] | 412
- C-H: C=CO[CH]C(=C)C(N)=O + hydrogen atom, [H] | 351
- C-O: C=C[O] + [CH2]C(=C)C(N)=O | 222

### Cc1ccc(COC(=O)CC2CC2)cc1

- C-H: Cc1c[c]c(COC(=O)CC2CC2)cc1 + hydrogen atom, [H] | 471
- C-H: Cc1[c]cc(COC(=O)CC2CC2)cc1 + hydrogen atom, [H] | 471
- C-H: Cc1ccc(COC(=O)CC2[CH]C2)cc1 + hydrogen atom, [H] | 456
- C-H: Cc1ccc(COC(=O)C[C]2CC2)cc1 + hydrogen atom, [H] | 443
- C-C: methyl radical, [CH3] + O=C(CC1CC1)OCc1cc[c]cc1 | 432
- C-C: Cc1cc[c]cc1 + [CH2]OC(=O)CC1CC1 | 428
- C-O: Cc1ccc(C[O])cc1 + O=[C]CC1CC1 | 419
- C-C: [CH2]C(=O)OCc1ccc(C)cc1 + [CH]1CC1 | 397
- C-H: Cc1ccc(COC(=O)[CH]C2CC2)cc1 + hydrogen atom, [H] | 378
- C-C: Cc1ccc(CO[C]=O)cc1 + [CH2]C1CC1 | 377
- C-H: [CH2]c1ccc(COC(=O)CC2CC2)cc1 + hydrogen atom, [H] | 374
- C-H: Cc1ccc([CH]OC(=O)CC2CC2)cc1 + hydrogen atom, [H] | 362
- C-O: [CH2]c1ccc(C)cc1 + [O]C(=O)CC1CC1 | 319

### CC1CCN(C2CC2)CC1

- C-H: CC1CCN(C2[CH]C2)CC1 + hydrogen atom, [H] | 458
- C-H: [CH2]C1CCN(C2CC2)CC1 + hydrogen atom, [H] | 426
- C-H: CC1[CH]CN(C2CC2)CC1 + hydrogen atom, [H] | 421
- C-H: CC1CCN([C]2CC2)CC1 + hydrogen atom, [H] | 416
- C-H: C[C]1CCN(C2CC2)CC1 + hydrogen atom, [H] | 408
- C-H: CC1C[CH]N(C2CC2)CC1 + hydrogen atom, [H] | 387
- C-N: CC1CC[N]CC1 + [CH]1CC1 | 385
- C-C: methyl radical, [CH3] + [CH]1CCN(C2CC2)CC1 | 375

### O=[N+]([O-])C1CCOCC1

- C-H: O=[N+]([O-])C1C[CH]OCC1 + hydrogen atom, [H] | 396
- C-H: O=[N+]([O-])[C]1CCOCC1 + hydrogen atom, [H] | 386
- C-N: O=[N+][O-] + [CH]1CCOCC1 | 253

### CC(=O)CC=CCC(=O)O

- O-H: CC(=O)CC=CCC([O])=O + hydrogen atom, [H] | 460
- C-H: CC(=O)CC=[C]CC(=O)O + hydrogen atom, [H] | 458
- C-O: CC(=O)CC=CC[C]=O + hydroxyl radical, [OH] | 458
- C-H: CC(=O)C[C]=CCC(=O)O + hydrogen atom, [H] | 455
- C-C: [CH]=CCC(C)=O + [CH2]C(=O)O | 407
- C-H: [CH2]C(=O)CC=CCC(=O)O + hydrogen atom, [H] | 404
- C-C: [CH2]C(C)=O + [CH]=CCC(=O)O | 400
- C-C: methyl radical, [CH3] + O=[C]CC=CCC(=O)O | 354
- C-H: CC(=O)CC=C[CH]C(=O)O + hydrogen atom, [H] | 340
- C-H: CC(=O)[CH]C=CCC(=O)O + hydrogen atom, [H] | 337
- C-C: [CH2]C=CCC(C)=O + O=[C]O | 327
- C-C: acetyl radical, C[C]=O + [CH2]C=CCC(=O)O | 289